**Calculated conformers (gas phase, atoms numbered as in the SMILES, hydrogens last, from a machine-learned potential, ±0.4 kJ/mol)**

Cc1ccc(CC(=O)NCS(C)(=O)=O)cc1:

| conformer | shape | energy above the lowest (kJ/mol) |
| --- | --- | --- |
| 1 | C4-C5-C6-C7 97°; C5-C6-C7-O8 88°; C6-C7-N9-C10 161°; C7-N9-C10-S11 -99°; N9-C10-S11-C12 67° | 0.00 |
| 2 | C4-C5-C6-C7 -81°; C5-C6-C7-O8 88°; C6-C7-N9-C10 162°; C7-N9-C10-S11 -98°; N9-C10-S11-C12 66° | 0.00 |
| 3 | C4-C5-C6-C7 94°; C5-C6-C7-O8 88°; C6-C7-N9-C10 161°; C7-N9-C10-S11 -98°; N9-C10-S11-C12 67° | 0.08 |
| 4 | C4-C5-C6-C7 83°; C5-C6-C7-O8 177°; C6-C7-N9-C10 -177°; C7-N9-C10-S11 96°; N9-C10-S11-C12 -68° | 0.67 |
| 5 | C4-C5-C6-C7 -121°; C5-C6-C7-O8 -88°; C6-C7-N9-C10 -179°; C7-N9-C10-S11 -97°; N9-C10-S11-C12 69° | 7.61 |

Cc1ccc(CNC(=O)CC(F)(F)F)cc1:

| conformer | shape | energy above the lowest (kJ/mol) |
| --- | --- | --- |
| 1 | C4-C5-C6-N7 111°; C5-C6-N7-C8 95°; C6-N7-C8-O9 8°; N7-C8-C10-C11 61°; C8-C10-C11-F12 -69° | 0.00 |
| 2 | C4-C5-C6-N7 107°; C5-C6-N7-C8 92°; C6-N7-C8-O9 7°; N7-C8-C10-C11 55°; C8-C10-C11-F12 -69° | 0.05 |
| 3 | C4-C5-C6-N7 105°; C5-C6-N7-C8 92°; C6-N7-C8-O9 3°; N7-C8-C10-C11 -42°; C8-C10-C11-F12 67° | 0.21 |
| 4 | C4-C5-C6-N7 44°; C5-C6-N7-C8 -120°; C6-N7-C8-O9 -7°; N7-C8-C10-C11 -57°; C8-C10-C11-F12 70° | 0.91 |
| 5 | C4-C5-C6-N7 -86°; C5-C6-N7-C8 -169°; C6-N7-C8-O9 4°; N7-C8-C10-C11 57°; C8-C10-C11-F12 172° | 2.52 |